Geometry and vibrations (calculated, gas phase, Å, at the energy minimum)

C#C[C@@]1(N/C=N/O)OC[C@@H](N)[C@H](COc2cc3n[nH]cc3cn2)O1, C14H16N6O4:

40
C#C[C@@]1(N/C=N/O)OC[C@@H](N)[C@H](COc2cc3n[nH]cc3cn2)O1
C -1.877 3.173 0.442
H -0.633 1.251 -0.792
C -1.949 4.018 -0.412
N -1.619 2.674 2.770
N 4.858 -4.239 -3.220
H -2.006 4.775 -1.156
C -2.572 3.567 3.228
H -3.951 4.562 5.641
H 1.401 -2.089 -3.308
C 4.118 -3.162 -1.486
O -3.763 4.666 4.707
C -0.688 0.558 0.057
N 3.719 -3.687 -3.680
H -2.989 4.261 2.507
C 0.585 -0.257 0.141
H -4.061 0.024 0.383
O 0.757 -0.917 -1.110
C -3.162 0.619 0.253
H -1.373 1.964 3.445
C 1.878 -1.669 -1.260
H -2.270 -0.179 -2.058
C -1.799 2.107 1.474
C 5.157 -3.974 -1.940
N 2.686 -1.792 -0.178
O -2.976 1.340 1.466
N -2.202 -0.894 -1.343
C 3.255 -3.018 -2.611
N -2.875 3.593 4.465
C -1.970 -0.273 -0.049
H -1.410 -1.469 -1.595
H 4.399 -2.592 0.601
H 5.399 -4.801 -3.854
H -3.321 1.319 -0.575
C 2.089 -2.240 -2.491
H 1.428 0.401 0.347
C 3.777 -2.517 -0.283
H -1.924 -1.057 0.711
H 0.514 -0.983 0.952
O -0.675 1.301 1.279
H 6.042 -4.363 -1.470

Vibrational wavenumbers, cm⁻¹: 15, 27, 32, 42, 66, 82, 88, 113, 120, 150, 167, 168, 194, 220, 236, 251, 277, 283, 296, 316, 335, 353, 363, 374, 396, 428, 448, 454, 502, 506, 523, 563, 585, 597, 619, 648, 662, 681, 684, 687, 699, 702, 759, 768, 785, 800, 802, 840, 849, 857, 909, 940, 944, 955, 960, 980, 988, 1020, 1034, 1057, 1068, 1080, 1093, 1144, 1150, 1177, 1179, 1182, 1221, 1225, 1243, 1263, 1265, 1287, 1292, 1307, 1315, 1328, 1334, 1342, 1366, 1386, 1398, 1405, 1413, 1423, 1439, 1486, 1491, 1508, 1510, 1519, 1546, 1576, 1674, 1678, 1728, 2170, 3006, 3007, 3050, 3060, 3116, 3141, 3168, 3169, 3226, 3275, 3457, 3496, 3568, 3587, 3660, 3860
Zero-point energy: 815 kJ/mol
Entropy at 298.15 K (vibrations below 60 cm^-1 counted as 60): 643.2 J/(mol K)
Rotational constants (GHz): 0.724, 0.080, 0.076

C#C[C@@]1(N/C=N\O)OC[C@@H](N)[C@@H](COc2cc3n[nH]cc3cn2)O1, C14H16N6O4:

40
C#C[C@@]1(N/C=N\O)OC[C@@H](N)[C@@H](COc2cc3n[nH]cc3cn2)O1
C 0.677 -0.957 -1.675
N 0.909 -3.397 4.584
C 0.250 3.574 -4.257
O -0.383 0.388 -3.382
H 2.660 -1.401 -1.850
C -0.067 -1.382 4.100
C -0.656 -1.889 5.259
N 1.869 -1.241 -2.458
H -0.170 0.365 -0.204
H -1.427 -1.519 5.910
H 2.090 -0.449 -3.049
N -0.039 -3.058 5.479
H -2.722 1.317 -3.507
O -3.514 2.931 -0.851
H 2.429 -2.861 2.243
C -0.261 1.537 -2.599
H -1.409 2.435 -1.115
C -0.513 -0.812 -2.603
N -3.760 2.344 -2.120
H 1.863 1.288 0.711
C 1.680 -2.159 2.576
H -0.218 -3.692 6.238
C -0.207 -0.231 3.303
C 0.054 2.643 -3.521
H -1.445 -0.789 -2.037
C -2.679 1.807 -2.546
C 1.959 0.433 0.047
H -0.536 -1.619 -3.330
H 2.838 0.557 -0.580
N -1.489 1.759 -1.861
O 2.192 -0.765 0.782
N 0.529 -0.047 2.230
H 0.435 4.390 -4.910
H -4.360 3.335 -0.652
C 0.726 0.314 -0.826
H -0.926 0.542 3.542
H 0.493 -1.803 -1.010
O 0.790 1.465 -1.681
C 1.443 -0.991 1.892
C 0.896 -2.363 3.726

Vibrational wavenumbers, cm⁻¹: 12, 16, 32, 50, 69, 76, 89, 105, 116, 152, 180, 197, 225, 235, 244, 257, 280, 295, 333, 350, 363, 394, 409, 431, 449, 455, 464, 508, 531, 546, 555, 577, 598, 618, 654, 661, 671, 677, 681, 685, 701, 723, 759, 778, 788, 800, 806, 824, 852, 855, 891, 915, 919, 922, 939, 942, 953, 994, 1018, 1044, 1062, 1070, 1089, 1111, 1145, 1166, 1177, 1179, 1221, 1226, 1236, 1255, 1261, 1278, 1295, 1318, 1320, 1324, 1333, 1343, 1366, 1368, 1386, 1407, 1412, 1422, 1432, 1466, 1482, 1498, 1503, 1511, 1543, 1576, 1655, 1678, 1729, 2187, 3054, 3067, 3076, 3088, 3145, 3148, 3167, 3228, 3228, 3275, 3463, 3502, 3586, 3592, 3662, 3862
Zero-point energy: 818 kJ/mol
Entropy at 298.15 K (vibrations below 60 cm^-1 counted as 60): 631.4 J/(mol K)
Rotational constants (GHz): 0.433, 0.121, 0.105

C#C[C@@]1(N/C=N\O)OC[C@@H](N)[C@H](COc2cc3n[nH]cc3cn2)O1, C14H16N6O4:

40
C#C[C@@]1(N/C=N\O)OC[C@@H](N)[C@H](COc2cc3n[nH]cc3cn2)O1
C -1.609 2.374 1.815
C 1.660 1.952 -0.467
H -3.006 -0.410 2.906
C -2.072 -1.087 0.196
C 3.840 -3.160 -0.692
H -2.950 0.836 -0.029
H -2.516 2.898 1.492
N 2.493 1.196 -1.072
C 0.089 -2.108 0.503
O -1.138 -1.792 0.996
O 2.082 0.977 -2.406
H -1.340 2.721 2.808
C -2.014 0.419 0.373
C -0.690 2.291 -0.348
H -3.846 0.836 2.261
H 2.444 0.092 -2.576
H 1.863 2.177 0.567
O -0.919 0.894 -0.401
H -1.960 -1.337 -0.860
C -1.843 0.873 1.819
N 0.737 -2.932 1.377
H 0.087 -0.955 -1.323
H 2.427 -3.987 1.813
C -1.809 2.997 -1.016
H -0.957 0.383 2.223
C 1.944 -3.341 1.089
C 2.594 -2.956 -0.104
H 4.704 -3.725 -0.396
H 0.449 2.250 -2.012
N 3.812 -2.456 -1.832
N 0.533 2.539 -1.045
H 4.557 -2.369 -2.500
O -0.521 2.724 0.963
C 1.903 -2.102 -1.001
C -2.736 3.549 -1.551
C 0.599 -1.659 -0.690
H -3.538 4.053 -2.031
N 2.660 -1.796 -2.070
N -2.967 0.576 2.690
H -3.047 -1.438 0.530

Vibrational wavenumbers, cm⁻¹: 26, 30, 62, 73, 88, 90, 113, 125, 139, 143, 190, 191, 232, 250, 261, 274, 302, 312, 346, 360, 377, 383, 419, 429, 453, 484, 494, 508, 526, 531, 578, 591, 605, 610, 643, 661, 665, 674, 681, 698, 701, 749, 766, 773, 797, 808, 822, 835, 851, 857, 878, 913, 932, 935, 944, 960, 967, 1007, 1020, 1046, 1074, 1080, 1112, 1126, 1133, 1169, 1179, 1182, 1219, 1236, 1240, 1256, 1261, 1284, 1304, 1321, 1326, 1330, 1332, 1369, 1376, 1384, 1404, 1414, 1416, 1427, 1436, 1492, 1497, 1506, 1512, 1518, 1545, 1585, 1657, 1672, 1717, 2172, 2966, 3009, 3057, 3090, 3112, 3145, 3163, 3242, 3252, 3274, 3458, 3502, 3547, 3598, 3619, 3664
Zero-point energy: 820 kJ/mol
Entropy at 298.15 K (vibrations below 60 cm^-1 counted as 60): 614.2 J/(mol K)
Rotational constants (GHz): 0.399, 0.194, 0.148